Reaction energies (calculated, gas phase, 298.15 K, machine-learned potential, ±0.8 kcal/mol)

{"reaction": "O=C(O)CNc1cccc(Cl)c1 + methylamine, CN = CNC(=O)CNc1cccc(Cl)c1 + water, O", "type": "condensation of the acid with methylamine", "heat_of_reaction_kcal_per_mol": -8.2, "delta_g_kcal_per_mol": -7.2}
{"reaction": "O=C(O)CNc1cccc(Cl)c1 + chlorine, ClCl = O=C(O)C(Cl)Nc1cccc(Cl)c1 + hydrogen chloride, Cl", "type": "chlorination of a saturated carbon", "heat_of_reaction_kcal_per_mol": -29.3, "delta_g_kcal_per_mol": -28.4}